Calculated reaction enthalpies from bond strengths (isolated molecules, 298.15 K, bond dissociation enthalpies in kcal/mol, ±0.6 kcal/mol)

O=CCC(=O)Nc1cccc(O)c1 + water (O) → formic acid (O=CO) + CC(=O)Nc1cccc(O)c1
Broken: C-C in O=CCC(=O)Nc1cccc(O)c1 80.0, O-H in water (O) 118.6
Formed: C-O in formic acid (O=CO) 109.2, C-H in CC(=O)Nc1cccc(O)c1 97.9
ΔH = 198.6 - 207.1 = -8.5 kcal/mol

NCCNC(=O)OC[N+](=O)[O-] + chlorine (ClCl) → hydrogen chloride (Cl) + NCC(Cl)NC(=O)OC[N+](=O)[O-]
Broken: H-C in NCCNC(=O)OC[N+](=O)[O-] 93.5, Cl-Cl in chlorine (ClCl) 57.8
Formed: H-Cl in hydrogen chloride (Cl) 103.0, C-Cl in NCC(Cl)NC(=O)OC[N+](=O)[O-] 78.3
ΔH = 151.3 - 181.3 = -30.0 kcal/mol